Deprotonation enthalpies, calculated (gas phase, 298.15 K, ±0.5 kcal/mol)

C=CN1CCN(S)CC1:

ion formed: atom; deprotonation enthalpy (kcal/mol)
- C=CN1CCN([S-])CC1: S; 349.2

COCC(O)CCN:

- COCC([O-])CCN: O; 368.4

NCCF:

- [NH-]CCF: N; 391.2